# Calculated bonds broken and formed (isolated molecules, 298.15 K, bond dissociation enthalpies in kJ/mol, ±3 kJ/mol)

COc1ccc2nc(C(N)=O)[nH]c2c1 + Cl -> CCl + NC(=O)c1nc2ccc(O)cc2[nH]1; broken C-O in COc1ccc2nc(C(N)=O)[nH]c2c1 262, Cl-H in Cl 431; formed C-Cl in CCl 350, O-H in NC(=O)c1nc2ccc(O)cc2[nH]1 355; ΔH 693 - 705 = -12 kJ/mol